# Computed bond lengths and angles of C=C(/C=C/[S@@](C)=O)C(C)(C)C (gas phase, atoms numbered as in the SMILES, hydrogens last)

bond    length (Å)
C1=C2   1.339
C2-C3   1.474
C3=C4   1.334
C4-S5   1.773
S5-C6   1.799
S5=O7   1.481
C2-C8   1.522
C8-C9   1.534
C8-C10  1.525
C8-C11  1.533

angle       value (degrees)
C1-C2-C3    120.0
C1-C2-C8    124.0
C3-C2-C8    116.0
C2-C3-C4    124.6
C3-C4-S5    119.0
C4-S5-C6    96.0
C4-S5-O7    107.4
C6-S5-O7    106.7
C2-C8-C9    109.3
C2-C8-C10   111.9
C2-C8-C11   109.1
C9-C8-C10   108.5
C9-C8-C11   109.3
C10-C8-C11  108.8